Calculated torsional profiles (gas phase, the rest relaxed at each angle, atoms numbered as in the SMILES, hydrogens last, from a machine-learned potential, ±0.4 kJ/mol)

**CSc1ccc(-c2cccs2)[nH]1**

C1-S2-C3-C4 angle (degrees): torsional energy (kJ/mol)
- -120: 3.1
- -60: 3.7
- 0: 8.5
- 60: 3.7
- 120: 3.1
- 180: 15.2

**CS(=O)(=O)CCCl**

S2-C5-C6-Cl7 angle (degrees): torsional energy (kJ/mol)
- -120: 10.1
- -60: 4.1
- 0: 33.0
- 60: 4.1
- 120: 10.1
- 180: 2.7

**C[S@@](=O)/C=C/[C@@H]1C[C@@H]1[SiH3]**

C4-C5-C6-C7 angle (degrees): torsional energy (kJ/mol)
- -120: 4.5
- -60: 11.6
- 0: 5.8
- 60: 15.4
- 120: 8.4
- 180: 4.1